**Bond strengths, computed (gas phase, 298.15 K, from a machine-learned potential, ±2 kJ/mol)**

C#CN1CCC(S(C)(=O)=O)CC1:

bond: radicals formed; bond dissociation enthalpy (kJ/mol)
- C-N: [C]#C + CS(=O)(=O)C1CC[N]CC1; 483
- C-S: C#CN1CC[CH]CC1 + C[S](=O)=O; 300
- C-S: C#CN1CCC([S](=O)=O)CC1 + [CH3] (methyl radical); 299
- C-H: [C]#CN1CCC(S(C)(=O)=O)CC1 + [H] (hydrogen atom); 479
- C-H: C#CN1[CH]CC(S(C)(=O)=O)CC1 + [H] (hydrogen atom); 391
- C-H: C#CN1C[CH]C(S(C)(=O)=O)CC1 + [H] (hydrogen atom); 420
- C-H: C#CN1CC[C](S(C)(=O)=O)CC1 + [H] (hydrogen atom); 408
- C-H: C#CN1CCC(S([CH2])(=O)=O)CC1 + [H] (hydrogen atom); 437

C#CN1CCC(S)CC1:

- C-N: [C]#C + SC1CC[N]CC1; 482
- C-S: C#CN1CC[CH]CC1 + [SH] (sulfanyl radical); 314
- C-H: [C]#CN1CCC(S)CC1 + [H] (hydrogen atom); 476
- C-H: C#CN1[CH]CC(S)CC1 + [H] (hydrogen atom); 391
- C-H: C#CN1C[CH]C(S)CC1 + [H] (hydrogen atom); 422
- C-H: C#CN1CC[C](S)CC1 + [H] (hydrogen atom); 392
- S-H: C#CN1CCC([S])CC1 + [H] (hydrogen atom); 368

C#CN1CCC([N+](=O)[O-])CC1:

- C-N: [C]#C + O=[N+]([O-])C1CC[N]CC1; 482
- C-H: [C]#CN1CCC([N+](=O)[O-])CC1 + [H] (hydrogen atom); 482
- C-H: C#CN1[CH]CC([N+](=O)[O-])CC1 + [H] (hydrogen atom); 401
- C-H: C#CN1C[CH]C([N+](=O)[O-])CC1 + [H] (hydrogen atom); 422
- C-H: C#CN1CC[C]([N+](=O)[O-])CC1 + [H] (hydrogen atom); 393
- C-N: C#CN1CC[CH]CC1 + O=[N+][O-]; 259

C#CN1CCC(c2ccccc2)CC1:

- C-N: [C]#C + c1ccc(C2CC[N]CC2)cc1; 483
- C-C: C#CN1CC[CH]CC1 + [c]1ccccc1 (phenyl radical); 428
- C-H: [C]#CN1CCC(c2ccccc2)CC1 + [H] (hydrogen atom); 473
- C-H: C#CN1[CH]CC(c2ccccc2)CC1 + [H] (hydrogen atom); 391
- C-H: C#CN1C[CH]C(c2ccccc2)CC1 + [H] (hydrogen atom); 420
- C-H: C#CN1CC[C](c2ccccc2)CC1 + [H] (hydrogen atom); 372
- C-H: C#CN1CCC(c2[c]cccc2)CC1 + [H] (hydrogen atom); 469
- C-H: C#CN1CCC(c2c[c]ccc2)CC1 + [H] (hydrogen atom); 471
- C-H: C#CN1CCC(c2cc[c]cc2)CC1 + [H] (hydrogen atom); 472

C#CN1CCCCC1:

- C-N: [C]#C + C1CC[N]CC1; 482
- C-H: [C]#CN1CCCCC1 + [H] (hydrogen atom); 472
- C-H: C#CN1[CH]CCCC1 + [H] (hydrogen atom); 391
- C-H: C#CN1C[CH]CCC1 + [H] (hydrogen atom); 420
- C-H: C#CN1CC[CH]CC1 + [H] (hydrogen atom); 416

C1CC(C2CC2)CCN1:

- C-C: [CH]1CCNCC1 + [CH]1CC1; 412
- C-H: [CH]1CC(C2CC2)CCN1 + [H] (hydrogen atom); 384
- C-H: [CH]1CNCCC1C1CC1 + [H] (hydrogen atom); 420
- C-H: C1C[C](C2CC2)CCN1 + [H] (hydrogen atom); 403
- C-H: C1CC([C]2CC2)CCN1 + [H] (hydrogen atom); 446
- C-H: [CH]1CC1C1CCNCC1 + [H] (hydrogen atom); 455
- N-H: C1CC(C2CC2)CC[N]1 + [H] (hydrogen atom); 398

C1CC1C1CCN(C2CC2)CC1:

- C-C: [CH]1CC1 + [CH]1CCN(C2CC2)CC1; 413
- C-N: C1CC(C2CC2)CC[N]1 + [CH]1CC1; 385
- C-H: [CH]1CC1C1CCN(C2CC2)CC1 + [H] (hydrogen atom); 455
- C-H: C1C[C]1C1CCN(C2CC2)CC1 + [H] (hydrogen atom); 446
- C-H: C1CN(C2CC2)CC[C]1C1CC1 + [H] (hydrogen atom); 404
- C-H: [CH]1CN(C2CC2)CCC1C1CC1 + [H] (hydrogen atom); 421
- C-H: [CH]1CC(C2CC2)CCN1C1CC1 + [H] (hydrogen atom); 387
- C-H: C1C[C]1N1CCC(C2CC2)CC1 + [H] (hydrogen atom); 416
- C-H: [CH]1CC1N1CCC(C2CC2)CC1 + [H] (hydrogen atom); 458

C=CC1CCN(C(=O)O)CC1:

- C-C: [CH]=C (vinyl radical) + O=C(O)N1CC[CH]CC1; 418
- C-N: C=CC1CC[N]CC1 + O=[C]O; 408
- C-O: C=CC1CCN([C]=O)CC1 + [OH] (hydroxyl radical); 450
- C-H: [CH]=CC1CCN(C(=O)O)CC1 + [H] (hydrogen atom); 465
- C-H: C=[C]C1CCN(C(=O)O)CC1 + [H] (hydrogen atom); 452
- C-H: C=C[C]1CCN(C(=O)O)CC1 + [H] (hydrogen atom); 351
- C-H: C=CC1[CH]CN(C(=O)O)CC1 + [H] (hydrogen atom); 422
- C-H: C=CC1C[CH]N(C(=O)O)CC1 + [H] (hydrogen atom); 392
- O-H: C=CC1CCN(C([O])=O)CC1 + [H] (hydrogen atom); 451